Vibrations (calculated, gas phase, harmonic)

C#C[C@H](C=C)C[C@H](C=C)C(N)=O, C10H13NO

Frequencies (harmonic, cm-1): 23, 33, 67, 76, 87, 113, 164, 196, 198, 219, 261, 289, 312, 395, 410, 469, 518, 549, 580, 629, 645, 649, 680, 688, 767, 828, 883, 922, 941, 942, 981, 1010, 1015, 1030, 1071, 1096, 1099, 1137, 1169, 1227, 1257, 1278, 1312, 1319, 1324, 1356, 1368, 1416, 1460, 1462, 1491, 1626, 1690, 1693, 1764, 2166, 3040, 3054, 3058, 3107, 3142, 3145, 3159, 3163, 3236, 3240, 3461, 3608, 3751
Zero-point energy: 5.611 eV
Entropy at 298.15 K (vibrations below 60 cm^-1 counted as 60): 492.8 J/(mol K)
Rotational constants (GHz): 1.226, 0.557, 0.518

C#C[C@H](C=C)C[C@H](C=C)C1CC1, C12H16

Frequencies (harmonic, cm-1): 34, 46, 64, 70, 105, 136, 160, 203, 251, 255, 284, 329, 377, 395, 448, 526, 542, 615, 644, 650, 668, 693, 786, 794, 820, 846, 891, 936, 944, 946, 964, 993, 1016, 1024, 1029, 1047, 1050, 1076, 1077, 1113, 1142, 1148, 1174, 1204, 1232, 1250, 1267, 1317, 1323, 1328, 1347, 1370, 1382, 1407, 1448, 1466, 1474, 1486, 1520, 1690, 1691, 2170, 3023, 3026, 3039, 3081, 3131, 3143, 3145, 3146, 3147, 3152, 3157, 3230, 3233, 3242, 3245, 3461
Zero-point energy: 6.589 eV
Entropy at 298.15 K (vibrations below 60 cm^-1 counted as 60): 482.1 J/(mol K)
Rotational constants (GHz): 1.532, 0.514, 0.464

C#C[C@H](C=C)CC(C=C)C=C, C11H14

Frequencies (harmonic, cm-1): 36, 65, 70, 81, 113, 141, 184, 216, 264, 291, 298, 352, 392, 460, 524, 529, 612, 634, 644, 652, 689, 707, 799, 888, 938, 944, 944, 948, 992, 1004, 1018, 1020, 1030, 1038, 1066, 1109, 1141, 1170, 1235, 1260, 1310, 1318, 1324, 1328, 1348, 1369, 1382, 1448, 1453, 1466, 1486, 1687, 1692, 1694, 2171, 3022, 3024, 3033, 3084, 3131, 3138, 3145, 3147, 3153, 3158, 3235, 3240, 3246, 3462
Zero-point energy: 5.777 eV
Entropy at 298.15 K (vibrations below 60 cm^-1 counted as 60): 465.7 J/(mol K)
Rotational constants (GHz): 1.735, 0.616, 0.564